Conformers, calculated (gas phase, atoms numbered as in the SMILES, hydrogens last, machine-learned potential, ±0.4 kJ/mol)

C=C[C@@H](C=O)/C=C\SC:

conformer: shape | relative energy (kJ/mol)
- 1: C1-C2-C3-C4 112°; C2-C3-C4-O5 115°; C2-C3-C6-C7 80°; C6-C7-S8-C9 154° | 0.0
- 2: C1-C2-C3-C4 -147°; C2-C3-C4-O5 -1°; C2-C3-C6-C7 141°; C6-C7-S8-C9 -155° | 1.0
- 3: C1-C2-C3-C4 -21°; C2-C3-C4-O5 118°; C2-C3-C6-C7 87°; C6-C7-S8-C9 154° | 3.6
- 4: C1-C2-C3-C4 110°; C2-C3-C4-O5 114°; C2-C3-C6-C7 108°; C6-C7-S8-C9 -155° | 4.6
- 5: C1-C2-C3-C4 -124°; C2-C3-C4-O5 -104°; C2-C3-C6-C7 123°; C6-C7-S8-C9 -175° | 6.0

C=C[C@@H](C=O)/C=C\[N+](=O)[O-]:

- 1: C1-C2-C3-C4 -24°; C2-C3-C4-O5 115°; C2-C3-C6-C7 85°; C6-C7-N8-O9 168° | 0.0
- 2: C1-C2-C3-C4 114°; C2-C3-C4-O5 114°; C2-C3-C6-C7 83°; C6-C7-N8-O9 3° | 0.1
- 3: C1-C2-C3-C4 -126°; C2-C3-C4-O5 128°; C2-C3-C6-C7 86°; C6-C7-N8-O9 177° | 3.4
- 4: C1-C2-C3-C4 108°; C2-C3-C4-O5 108°; C2-C3-C6-C7 162°; C6-C7-N8-O9 9° | 3.6
- 5: C1-C2-C3-C4 110°; C2-C3-C4-O5 166°; C2-C3-C6-C7 -80°; C6-C7-N8-O9 14° | 8.8

C=C[C@@H](C=O)/C=C/c1ccc(C)cc1:

- 1: C1-C2-C3-C4 -142°; C2-C3-C4-O5 6°; C2-C3-C6-C7 124°; C6-C7-C8-C9 -1° | 0.0
- 2: C1-C2-C3-C4 108°; C2-C3-C4-O5 127°; C2-C3-C6-C7 22°; C6-C7-C8-C9 176° | 1.0
- 3: C1-C2-C3-C4 107°; C2-C3-C4-O5 114°; C2-C3-C6-C7 108°; C6-C7-C8-C9 168° | 1.9
- 4: C1-C2-C3-C4 -123°; C2-C3-C4-O5 5°; C2-C3-C6-C7 -96°; C6-C7-C8-C9 177° | 4.8
- 5: C1-C2-C3-C4 -27°; C2-C3-C4-O5 129°; C2-C3-C6-C7 -5°; C6-C7-C8-C9 18° | 5.7

C=C[C@@H](C=O)/C=C/c1ccc(N)cc1:

- 1: C1-C2-C3-C4 -143°; C2-C3-C4-O5 4°; C2-C3-C6-C7 124°; C6-C7-C8-C9 -5°; C10-C11-N12-H24 27° | 0.0
- 2: C1-C2-C3-C4 122°; C2-C3-C4-O5 -135°; C2-C3-C6-C7 3°; C6-C7-C8-C9 13°; C10-C11-N12-H24 -27° | 2.0
- 3: C1-C2-C3-C4 114°; C2-C3-C4-O5 -120°; C2-C3-C6-C7 129°; C6-C7-C8-C9 5°; C10-C11-N12-H24 -158° | 3.7
- 4: C1-C2-C3-C4 -124°; C2-C3-C4-O5 4°; C2-C3-C6-C7 -95°; C6-C7-C8-C9 2°; C10-C11-N12-H24 157° | 4.7
- 5: C1-C2-C3-C4 -27°; C2-C3-C4-O5 129°; C2-C3-C6-C7 -4°; C6-C7-C8-C9 18°; C10-C11-N12-H24 -157° | 6.7

C=C[C@@H](C=O)/C=C\c1ccc(N)cc1:

- 1: C1-C2-C3-C4 -141°; C2-C3-C4-O5 0°; C2-C3-C6-C7 108°; C6-C7-C8-C9 143°; C10-C11-N12-H24 -27° | 0.0
- 2: C1-C2-C3-C4 116°; C2-C3-C4-O5 -127°; C2-C3-C6-C7 139°; C6-C7-C8-C9 35°; C10-C11-N12-H24 -157° | 0.4
- 3: C1-C2-C3-C4 101°; C2-C3-C4-O5 114°; C2-C3-C6-C7 104°; C6-C7-C8-C9 143°; C10-C11-N12-H24 -27° | 1.0
- 4: C1-C2-C3-C4 -130°; C2-C3-C4-O5 -120°; C2-C3-C6-C7 136°; C6-C7-C8-C9 38°; C10-C11-N12-H24 -156° | 1.5
- 5: C1-C2-C3-C4 23°; C2-C3-C4-O5 -122°; C2-C3-C6-C7 138°; C6-C7-C8-C9 35°; C10-C11-N12-H24 -25° | 2.2

C=CC(C=O)C=O:

- 1: C1-C2-C3-C4 -99°; C2-C3-C4-O5 -118°; C2-C3-C6-O7 -1° | 0.0
- 2: C1-C2-C3-C4 89°; C2-C3-C4-O5 112°; C2-C3-C6-O7 117° | 0.0
- 3: C1-C2-C3-C4 -60°; C2-C3-C4-O5 172°; C2-C3-C6-O7 -5° | 1.5
- 4: C1-C2-C3-C4 17°; C2-C3-C4-O5 -119°; C2-C3-C6-O7 -9° | 4.9
- 5: C1-C2-C3-C4 67°; C2-C3-C4-O5 149°; C2-C3-C6-O7 13° | 5.1